# Calculated conformers of CC/N=C\CC1CC1 (isolated molecules, atoms numbered as in the SMILES, hydrogens last, ±0.1 kcal/mol)

conformer: shape, relative energy (kcal/mol)
1: C1-C2-N3-C4 -94°; N3-C4-C5-C6 138°; C4-C5-C6-C7 -154°, 0.00
2: C1-C2-N3-C4 88°; N3-C4-C5-C6 -121°; C4-C5-C6-C7 -152°, 0.01
3: C1-C2-N3-C4 -98°; N3-C4-C5-C6 -101°; C4-C5-C6-C7 -152°, 0.04
4: C1-C2-N3-C4 116°; N3-C4-C5-C6 -97°; C4-C5-C6-C7 91°, 0.08
5: C1-C2-N3-C4 -98°; N3-C4-C5-C6 -114°; C4-C5-C6-C7 86°, 0.17